**Geometry and vibrations, calculated (isolated molecules, Å, at the energy minimum)**

COC(CF)(CCO)OC, C6H13FO3

Frequencies (harmonic, cm-1): 49, 107, 126, 140, 160, 171, 199, 224, 256, 295, 309, 373, 374, 429, 458, 506, 554, 651, 756, 874, 898, 972, 1001, 1040, 1082, 1104, 1121, 1128, 1183, 1186, 1192, 1205, 1227, 1239, 1255, 1303, 1331, 1393, 1398, 1423, 1460, 1470, 1472, 1481, 1507, 1511, 1514, 1522, 1529, 1530, 3034, 3035, 3040, 3047, 3079, 3091, 3105, 3110, 3116, 3139, 3147, 3154, 3788
Zero-point energy: 123.8 kcal/mol
Entropy at 298.15 K (vibrations below 60 cm^-1 counted as 60): 437.9 J/(mol K)
Rotational constants (GHz): 1.543, 1.112, 0.949

23
COC(CF)(CCO)OC C6H13FO3
H -1.2881 0.3741 -2.1422
H -0.1563 2.5405 -0.7351
H -0.3028 -1.6555 -0.9810
H -2.4121 -0.7881 -1.3969
C 1.1300 -2.0239 0.5537
H -0.6744 -0.0477 2.3350
O 0.7074 0.6542 -0.6323
C 0.8195 2.0729 -0.6094
O -1.5582 0.5957 -0.0941
H 2.1697 -0.7357 -0.4271
H 1.4595 2.3388 -1.4446
C -0.1102 0.5950 1.6617
C -2.0528 0.2410 -1.3771
F 1.2189 0.5733 2.0400
H -1.0082 -1.8362 0.6297
H -2.8839 0.9110 -1.5755
H 1.0361 -3.1075 0.4985
H -0.4753 1.6163 1.7451
H 1.2782 2.4151 0.3182
O 2.2352 -1.6806 -0.2564
H 1.3173 -1.7611 1.5977
C -0.2740 0.1111 0.2205
C -0.1754 -1.4027 0.0718

COC(CF)(OC)Oc1ccccc1, C10H13FO3

Frequencies (harmonic, cm-1): 20, 31, 67, 94, 118, 121, 165, 179, 195, 246, 271, 290, 349, 405, 420, 422, 462, 511, 564, 622, 638, 682, 705, 748, 809, 842, 874, 920, 937, 982, 1002, 1021, 1026, 1045, 1082, 1095, 1108, 1134, 1172, 1180, 1184, 1189, 1198, 1213, 1229, 1264, 1278, 1302, 1316, 1348, 1427, 1475, 1482, 1487, 1499, 1501, 1507, 1524, 1525, 1531, 1638, 1646, 3051, 3060, 3089, 3133, 3143, 3155, 3159, 3159, 3185, 3194, 3206, 3215, 3228
Zero-point energy: 137.7 kcal/mol
Entropy at 298.15 K (vibrations below 60 cm^-1 counted as 60): 492.1 J/(mol K)
Rotational constants (GHz): 1.167, 0.525, 0.428

27
COC(CF)(OC)Oc1ccccc1 C10H13FO3
C 1.8736 2.7980 1.5034
C 0.4850 2.7319 1.5070
H -3.3088 -1.5009 -0.1432
C -0.0357 -3.0998 -0.9246
F 1.2661 -0.7441 -2.0776
C 1.9743 0.5147 0.7348
H -3.6553 0.2035 0.2359
H 0.6148 -3.0209 -1.7923
O -1.9197 -0.0772 -0.7415
H -1.2445 1.5022 1.1360
C -0.7496 -0.8061 -0.7913
C -2.8840 -0.5587 0.1917
C 2.6158 1.6856 1.1204
C 0.0055 -0.1888 -1.9642
H -0.5344 -4.0638 -0.9280
C -0.1675 1.5618 1.1314
H -2.4358 -0.6909 1.1759
H -0.5519 -0.3927 -2.8747
H 2.5298 -0.3567 0.4212
H 3.6956 1.7296 1.1162
O -1.0844 -2.1347 -0.9736
H 0.5496 -2.9913 -0.0156
H 2.3747 3.7082 1.7994
C 0.5860 0.4599 0.7418
O -0.0138 -0.7429 0.4158
H 0.1117 0.8830 -1.8130
H -0.0969 3.5912 1.8087

COC(CF)(OC)S(C)(=O)=O, C5H11FO4S

Frequencies (harmonic, cm-1): 44, 95, 116, 120, 148, 174, 181, 196, 215, 236, 268, 302, 315, 335, 351, 390, 439, 501, 549, 649, 697, 779, 868, 975, 980, 1000, 1066, 1090, 1123, 1158, 1184, 1186, 1190, 1219, 1230, 1271, 1288, 1349, 1374, 1413, 1453, 1469, 1473, 1484, 1501, 1503, 1509, 1517, 1525, 3040, 3066, 3070, 3092, 3117, 3156, 3161, 3165, 3166, 3176, 3203
Zero-point energy: 108.5 kcal/mol
Entropy at 298.15 K (vibrations below 60 cm^-1 counted as 60): 465.9 J/(mol K)
Rotational constants (GHz): 1.179, 1.009, 0.771

22
COC(CF)(OC)S(C)(=O)=O C5H11FO4S
F 1.2460 -1.1313 -1.8111
C -1.5041 -0.1685 1.9586
O 0.9025 0.3068 0.5452
H -0.7480 0.5484 2.2679
H 2.4445 -1.0854 0.6322
H 0.9335 2.2243 -1.1795
C 0.2590 1.7786 -1.9019
H 0.7713 1.0801 -2.5543
H -1.6928 -0.8828 2.7545
H 2.3987 0.1688 1.8890
S -1.0216 0.9317 -1.0344
H -0.2597 2.5432 -2.4767
O -1.6141 1.8512 -0.1074
O -1.0416 -0.9506 0.8470
H 0.6441 -2.3374 -0.3148
C -0.1540 -0.3708 -0.0411
C 0.2544 -1.5338 -0.9362
O -1.8443 0.2373 -1.9814
H -2.4145 0.3599 1.6964
C 1.7978 -0.5119 1.2957
H -0.6067 -1.8737 -1.5035
H 1.2497 -1.1841 1.9557

COC(CF)(OC)c1ccc(Cl)cc1, C10H12ClFO2

Frequencies (harmonic, cm-1): 40, 57, 94, 108, 121, 142, 157, 181, 195, 249, 273, 296, 327, 351, 376, 416, 425, 462, 509, 518, 639, 653, 682, 742, 769, 846, 850, 901, 972, 991, 1016, 1035, 1072, 1085, 1118, 1120, 1124, 1141, 1181, 1189, 1193, 1196, 1227, 1232, 1267, 1311, 1325, 1336, 1408, 1427, 1473, 1479, 1499, 1507, 1510, 1520, 1529, 1532, 1622, 1646, 3032, 3037, 3081, 3104, 3107, 3141, 3150, 3153, 3188, 3208, 3213, 3229
Zero-point energy: 129.1 kcal/mol
Entropy at 298.15 K (vibrations below 60 cm^-1 counted as 60): 495.3 J/(mol K)
Rotational constants (GHz): 1.247, 0.321, 0.301

26
COC(CF)(OC)c1ccc(Cl)cc1 C10H12ClFO2
O 0.1001 0.9104 -1.6278
H -0.9953 -1.6105 1.2534
C -0.2799 -0.4958 2.9409
Cl 0.6440 0.9333 5.0366
H 1.4532 1.7674 0.3380
H -0.4847 -2.4055 -2.5281
C 1.1086 1.4136 2.4212
C 1.4155 -0.9374 -1.3210
C -1.1629 -1.5706 -2.3488
O -1.0007 -1.0541 -1.0364
H -1.9510 1.1894 -1.8143
C -0.4104 -0.7661 1.5830
H -0.7579 -1.1227 3.6788
C 0.4787 0.5921 3.3471
H -1.2123 1.9590 -0.3966
C -1.0645 1.7050 -1.4466
C 0.1324 -0.2584 -0.8442
C 0.2103 0.0459 0.6398
C 0.9729 1.1311 1.0689
H -1.0021 -0.7978 -3.1012
H -0.9024 2.6113 -2.0215
F 1.5400 -2.1707 -0.7179
H 1.6928 2.2572 2.7576
H 1.3904 -1.0767 -2.3999
H 2.2721 -0.3240 -1.0508
H -2.1869 -1.9253 -2.4101

COC(CN(C)C)(OC)c1ccc(C#N)cc1, C13H18N2O2

Frequencies (harmonic, cm-1): 39, 43, 50, 96, 100, 115, 132, 153, 156, 173, 194, 231, 254, 264, 278, 290, 320, 337, 353, 374, 409, 414, 449, 469, 492, 539, 555, 560, 653, 667, 694, 758, 797, 856, 858, 873, 901, 980, 995, 1016, 1037, 1048, 1069, 1073, 1104, 1117, 1124, 1129, 1172, 1182, 1188, 1190, 1198, 1211, 1220, 1225, 1248, 1288, 1316, 1320, 1336, 1345, 1400, 1433, 1442, 1467, 1472, 1480, 1489, 1495, 1498, 1501, 1509, 1513, 1519, 1522, 1532, 1545, 1614, 1660, 2279, 2929, 2939, 2959, 3034, 3037, 3078, 3088, 3099, 3102, 3109, 3126, 3144, 3146, 3151, 3190, 3203, 3209, 3229
Zero-point energy: 184.7 kcal/mol
Entropy at 298.15 K (vibrations below 60 cm^-1 counted as 60): 560.1 J/(mol K)
Rotational constants (GHz): 0.714, 0.309, 0.263

35
COC(CN(C)C)(OC)c1ccc(C#N)cc1 C13H18N2O2
N 1.9707 -0.0767 0.4379
H 3.1349 1.0259 -0.9020
C 2.1377 -0.8606 1.6495
H -0.4127 1.1849 -2.1639
O -0.7039 -1.3442 -1.6729
H 1.1690 -1.1563 2.0426
H -1.2788 0.1798 1.8963
C -1.6861 3.1356 0.2923
C -0.7676 1.4767 -1.1851
C -1.7119 2.2005 1.3264
C -1.2617 0.9069 1.0999
H -2.3121 -1.8794 -2.7573
C 3.2654 0.3793 -0.0361
H -1.2013 3.4989 -1.7683
H -0.4101 -3.4141 -0.4814
C 1.2789 -0.8017 -0.6094
H 3.7550 0.9519 0.7496
C -1.2137 2.7709 -0.9703
H 2.7430 -1.7654 1.4762
H -2.4667 -2.2416 -1.0232
H 0.7390 -3.1831 0.8545
N -2.5159 5.5561 0.7106
H 1.4464 -0.2827 -1.5523
H -2.6360 -0.5718 -1.5973
H -0.9528 -3.5814 1.2028
H 3.9288 -0.4535 -0.3180
C -0.2448 -0.8525 -0.4333
C -0.2929 -3.0366 0.5337
H 1.6576 -1.8270 -0.7408
C -2.1120 -1.5155 -1.7544
C -2.1463 4.4743 0.5243
H 2.6435 -0.2538 2.3985
O -0.6766 -1.6728 0.6254
H -2.0804 2.4909 2.2994
C -0.7857 0.5384 -0.1539